Relaxed molecules, computed positions (Å). Atoms in the order of the SMILES, hydrogens last

atom x y z
C1 0.233 -0.480 -1.765
C2 -0.161 0.414 -0.592
C3 -1.625 0.173 -0.230
C4 0.024 1.879 -0.984
C5 0.735 0.139 0.647
C6 2.152 0.304 0.303
N7 3.268 0.411 0.019
C8 0.569 -1.239 1.286
N9 -0.611 -1.293 2.212
O10 -0.831 -0.318 2.910
O11 -1.245 -2.335 2.231
H12 1.269 -0.317 -2.061
H13 0.102 -1.539 -1.537
H14 -0.402 -0.252 -2.621
H15 -1.924 0.761 0.639
H16 -2.254 0.467 -1.069
H17 -1.832 -0.878 -0.026
H18 -0.275 2.540 -0.170
H19 -0.594 2.110 -1.851
H20 1.061 2.095 -1.241
H21 0.502 0.878 1.415
H22 0.420 -2.037 0.566
H23 1.421 -1.480 1.918

Bonds of each atom but hydrogen, with their lengths:
C1: C2 1.527, H12 1.090, H13 1.091, H14 1.090
C2: C1 1.527, C3 1.527, C4 1.528, C5 1.554
C3: C2 1.527, H15 1.091, H16 1.089, H17 1.090
C4: C2 1.528, H18 1.090, H19 1.089, H20 1.090
C5: C2 1.554, C6 1.467, C8 1.528, H21 1.091
C6: C5 1.467, N7 1.157
N7: C6 1.157
C8: C5 1.528, N9 1.501, H22 1.085, H23 1.088
N9: C8 1.501, O10 1.219, O11 1.220
O10: N9 1.219
O11: N9 1.220

Double bond: N9=O10
Triple bond: C6#N7

SMILES: CC(C)(C)[C@H](C#N)C[N+](=O)[O-]

atom x y z
C1 -2.168 -3.241 -0.712
C2 -2.138 -1.961 -0.350
C3 -1.043 -0.979 -0.671
C4 -0.016 -1.575 -1.528
N5 0.819 -2.055 -2.171
C6 -0.396 -0.447 0.622
C7 0.644 0.656 0.395
C8 1.359 0.967 1.677
C9 2.671 0.823 1.856
C10 -0.002 1.912 -0.131
C11 0.667 2.765 -1.108
O12 -0.408 1.905 -1.504
H13 -2.992 -3.875 -0.425
H14 -1.377 -3.681 -1.304
H15 -2.946 -1.547 0.242
H16 -1.466 -0.138 -1.224
H17 0.070 -1.283 1.144
H18 -1.193 -0.069 1.267
H19 1.373 0.313 -0.344
H20 0.744 1.323 2.498
H21 3.308 0.464 1.059
H22 3.138 1.055 2.802
H23 -0.727 2.375 0.533
H24 1.641 2.469 -1.476
H25 0.439 3.822 -1.146

Bonds of each atom but hydrogen, with their lengths:
C1: C2 1.331, H13 1.079, H14 1.082
C2: C1 1.331, C3 1.505, H15 1.084
C3: C2 1.505, C4 1.464, C6 1.541, H16 1.092
C4: C3 1.464, N5 1.158
N5: C4 1.158
C6: C3 1.541, C7 1.533, H17 1.090, H18 1.093
C7: C6 1.533, C8 1.500, C10 1.507, H19 1.093
C8: C7 1.500, C9 1.332, H20 1.086
C9: C8 1.332, H21 1.082, H22 1.080
C10: C7 1.507, C11 1.459, O12 1.432, H23 1.087
C11: C10 1.459, O12 1.432, H24 1.082, H25 1.082
O12: C10 1.432, C11 1.432

Double bonds: C1=C2, C8=C9
Triple bond: C4#N5

SMILES: C=C[C@H](C#N)C[C@H](C=C)[C@H]1CO1

atom x y z
C1 -0.575 -3.699 -2.741
C2 -0.944 -2.592 -2.441
C3 -1.378 -1.232 -2.122
C4 -0.374 -0.433 -1.287
C5 -0.481 -0.722 0.205
O6 -0.355 -2.062 0.531
C7 0.926 -2.648 0.343
O8 -1.741 -0.321 0.604
C9 -2.034 -0.542 1.982
O10 0.549 -0.062 0.936
C11 0.792 1.279 0.754
C12 2.131 1.658 0.770
C13 2.475 2.998 0.657
C14 1.486 3.966 0.516
C15 0.151 3.579 0.502
C16 -0.207 2.241 0.629
H17 -0.258 -4.680 -2.998
H18 -2.333 -1.266 -1.598
H19 -1.548 -0.706 -3.062
H20 0.646 -0.626 -1.615
H21 -0.563 0.629 -1.425
H22 1.260 -2.558 -0.690
H23 1.658 -2.203 1.013
H24 0.801 -3.700 0.577
H25 -1.296 -0.048 2.615
H26 -3.013 -0.102 2.148
H27 -2.059 -1.604 2.208
H28 2.887 0.891 0.875
H29 3.517 3.284 0.671
H30 1.752 5.009 0.419
H31 -0.626 4.324 0.398
H32 -1.245 1.945 0.627

Bonds of each atom but hydrogen, with their lengths:
C1: C2 1.205, H17 1.062
C2: C1 1.205, C3 1.463
C3: C2 1.463, C4 1.531, H18 1.090, H19 1.090
C4: C3 1.531, C5 1.523, H20 1.089, H21 1.087
C5: C4 1.523, O6 1.385, O8 1.381, O10 1.425
O6: C5 1.385, C7 1.421
C7: O6 1.421, H22 1.089, H23 1.088, H24 1.085
O8: C5 1.381, C9 1.426
C9: O8 1.426, H25 1.091, H26 1.086, H27 1.086
O10: C5 1.425, C11 1.375
C11: O10 1.375, C12 1.392, C16 1.393
C12: C11 1.392, C13 1.388, H28 1.082
C13: C12 1.388, C14 1.391, H29 1.081
C14: C13 1.391, C15 1.390, H30 1.081
C15: C14 1.390, C16 1.391, H31 1.081
C16: C11 1.393, C15 1.391, H32 1.079

Triple bond: C1#C2
Aromatic bonds: C11:C12, C11:C16, C12:C13, C13:C14, C14:C15, C15:C16

SMILES: C#CCCC(OC)(OC)Oc1ccccc1

atom x y z
O1 1.177 0.320 2.570
C2 0.679 -0.271 1.647
O3 0.147 -1.485 1.811
C4 0.615 0.311 0.244
C5 1.278 1.672 0.255
F6 1.311 2.154 -1.052
C7 -0.823 0.390 -0.308
C8 -1.152 -0.718 -1.282
O9 -1.015 -1.967 -0.598
H10 -0.233 -1.805 0.973
H11 1.204 -0.342 -0.408
H12 0.718 2.383 0.860
H13 2.299 1.617 0.619
H14 -0.938 1.334 -0.839
H15 -1.547 0.385 0.508
H16 -2.171 -0.609 -1.652
H17 -0.462 -0.681 -2.128
H18 -1.087 -2.690 -1.220

Bonds of each atom but hydrogen, with their lengths:
O1: C2 1.204
C2: O1 1.204, O3 1.336, C4 1.520
O3: C2 1.336, H10 0.974
C4: C2 1.520, C5 1.514, C7 1.542, H11 1.095
C5: C4 1.514, F6 1.393, H12 1.089, H13 1.085
F6: C5 1.393
C7: C4 1.542, C8 1.511, H14 1.089, H15 1.091
C8: C7 1.511, O9 1.431, H16 1.090, H17 1.092
O9: C8 1.431, H18 0.956

Double bond: O1=C2

SMILES: O=C(O)[C@H](CF)CCO

atom x y z
C1 0.350 -1.164 -2.420
S2 -1.431 -1.327 -2.627
C3 -1.989 -0.465 -1.126
C4 -1.580 -1.196 0.105
C5 -0.656 -0.847 1.015
C6 0.191 0.331 1.123
C7 1.120 0.512 2.122
C8 1.831 1.734 2.025
C9 1.434 2.478 0.953
S10 0.202 1.694 0.060
H11 0.667 -1.587 -1.470
H12 0.654 -0.121 -2.481
H13 0.811 -1.722 -3.232
H14 -3.075 -0.450 -1.213
H15 -1.643 0.565 -1.158
H16 -2.066 -2.154 0.246
H17 -0.489 -1.546 1.827
H18 1.276 -0.222 2.898
H19 2.598 2.047 2.716
H20 1.796 3.442 0.636

Bonds of each atom but hydrogen, with their lengths:
C1: S2 1.800, H11 1.087, H12 1.088, H13 1.088
S2: C1 1.800, C3 1.819
C3: S2 1.819, C4 1.489, H14 1.090, H15 1.087
C4: C3 1.489, C5 1.343, H16 1.083
C5: C4 1.343, C6 1.455, H17 1.084
C6: C5 1.455, C7 1.376, S10 1.729
C7: C6 1.376, C8 1.417, H18 1.079
C8: C7 1.417, C9 1.364, H19 1.079
C9: C8 1.364, S10 1.712, H20 1.077
S10: C6 1.729, C9 1.712

Double bond: C4=C5
Aromatic bonds: C6:C7, C6:S10, C7:C8, C8:C9, C9:S10

SMILES: CSC/C=C\c1cccs1

atom x y z
O1 -2.074 0.948 -0.094
C2 -1.181 0.678 -0.883
N3 0.020 0.214 -0.491
C4 1.017 -0.212 -1.437
C5 1.216 -1.716 -1.466
Cl6 -0.288 -2.545 -1.937
C7 0.182 -0.056 0.931
B8 -0.631 1.007 1.802
O9 -1.495 0.668 2.804
O10 -0.217 2.302 1.710
H11 -1.283 0.808 -1.966
H12 1.976 0.251 -1.188
H13 0.722 0.136 -2.426
H14 1.500 -2.101 -0.490
H15 1.978 -1.984 -2.191
H16 -0.119 -1.085 1.149
H17 1.244 0.038 1.172
H18 -1.818 -0.230 2.739
H19 -0.747 2.879 2.262

Bonds of each atom but hydrogen, with their lengths:
O1: C2 1.222
C2: O1 1.222, N3 1.346, H11 1.096
N3: C2 1.346, C4 1.439, C7 1.456
C4: N3 1.439, C5 1.517, H12 1.094, H13 1.089
C5: C4 1.517, Cl6 1.781, H14 1.087, H15 1.085
Cl6: C5 1.781
C7: N3 1.456, B8 1.597, H16 1.094, H17 1.093
B8: C7 1.597, O9 1.366, O10 1.363
O9: B8 1.366, H18 0.957
O10: B8 1.363, H19 0.958

Double bond: O1=C2

SMILES: O=CN(CCCl)CB(O)O

atom x y z
C1 2.312 -1.558 1.418
C2 1.220 -0.832 1.646
C3 0.884 0.417 0.889
N4 -0.370 0.284 0.153
C5 -0.364 -0.504 -1.077
C6 -0.314 0.344 -2.333
O7 -1.527 1.012 -2.607
C8 -1.546 0.743 0.615
O9 -2.604 0.678 0.010
O10 -1.458 1.297 1.844
H11 3.029 -1.265 0.661
H12 2.522 -2.455 1.981
H13 0.506 -1.136 2.401
H14 1.673 0.642 0.170
H15 0.792 1.264 1.562
H16 -1.252 -1.135 -1.095
H17 0.511 -1.151 -1.033
H18 0.501 1.070 -2.243
H19 -0.086 -0.307 -3.180
H20 -2.082 0.975 -1.818
H21 -2.346 1.616 2.034

Bonds of each atom but hydrogen, with their lengths:
C1: C2 1.331, H11 1.083, H12 1.080
C2: C1 1.331, C3 1.499, H13 1.083
C3: C2 1.499, N4 1.460, H14 1.091, H15 1.086
N4: C3 1.460, C5 1.461, C8 1.344
C5: N4 1.461, C6 1.516, H16 1.090, H17 1.089
C6: C5 1.516, O7 1.412, H18 1.095, H19 1.092
O7: C6 1.412, H20 0.965
C8: N4 1.344, O9 1.220, O10 1.351
O9: C8 1.220
O10: C8 1.351, H21 0.962

Double bonds: C1=C2, C8=O9

SMILES: C=CCN(CCO)C(=O)O

atom x y z
C1 1.522 -1.039 -0.129
C2 0.528 -0.395 0.798
C3 0.927 -0.072 2.031
Cl4 -0.094 0.690 3.200
P5 -1.200 -0.064 0.277
C6 -1.187 -0.716 -1.441
C7 -1.041 1.730 -0.105
H8 1.698 -0.415 -1.005
H9 1.162 -2.004 -0.486
H10 2.475 -1.195 0.374
H11 1.929 -0.243 2.397
H12 -1.134 -1.805 -1.434
H13 -2.137 -0.437 -1.897
H14 -0.378 -0.319 -2.054
H15 -0.208 1.929 -0.780
H16 -0.894 2.281 0.822
H17 -1.967 2.074 -0.567

Bonds of each atom but hydrogen, with their lengths:
C1: C2 1.504, H8 1.090, H9 1.090, H10 1.089
C2: C1 1.504, C3 1.336, P5 1.835
C3: C2 1.336, Cl4 1.729, H11 1.080
Cl4: C3 1.729
P5: C2 1.835, C6 1.838, C7 1.841
C6: P5 1.838, H12 1.090, H13 1.090, H14 1.090
C7: P5 1.841, H15 1.090, H16 1.088, H17 1.091

Double bond: C2=C3

SMILES: C/C(=C/Cl)P(C)C